Computed isomers (gas phase, 298.15 K)

C12H17OP (±0.6 kcal/mol)

isomer	relative enthalpy (kcal/mol)
COc1ccc([C@H]2C[C@@H]2P(C)C)cc1	18.7
CP(C)[C@H]1C=CCC[C@H]1c1ccco1	12.7
COc1ccc(/C=C(\C)P(C)C)cc1	11.7
COc1ccc(/C(C)=C/P(C)C)cc1	10.5
CP(C)C/C(O)=C/Cc1ccccc1	0.0

C9H12O3S (±0.2 kcal/mol)

isomer	relative enthalpy (kcal/mol)
C#CCCC(=O)O[C@H](C=C)[S@@](C)=O	0.4
C#CCCC(=O)O[C@H](C=C)[S@](C)=O	0.0

C14H18FN3O3S (±0.3 kcal/mol)

isomer	relative enthalpy (kcal/mol)
CC/C(=C/c1csnn1)[C@]1(C(C)=O)O[C@@H](F)NC[C@@H]1C(C)=O	2.0
CC/C(=C/c1csnn1)[C@]1(C(C)=O)O[C@H](F)NC[C@@H]1C(C)=O	2.0
CC/C(=C/c1csnn1)[C@]1(C(C)=O)O[C@@H](F)NC[C@H]1C(C)=O	1.6
CC/C(=C\c1csnn1)[C@]1(C(C)=O)O[C@H](F)NC[C@H]1C(C)=O	0.0